Computed reaction enthalpies from bond strengths (gas phase, 298.15 K, bond dissociation enthalpies in kJ/mol, from a machine-learned potential, ±1.9 kJ/mol)

COCC(N)CCCl + water, O -> OCCl + COCC(C)N
Broken: C-C in COCC(N)CCCl 374, O-H in water, O 496
Formed: C-O in OCCl 396, C-H in COCC(C)N 427
ΔH = 870 - 823 = 47 kJ/mol

COCC(N)O + bromine, BrBr -> COCC(O)Br + NBr
Broken: C-N in COCC(N)O 372, Br-Br in bromine, BrBr 192
Formed: C-Br in COCC(O)Br 285, N-Br in NBr 218
ΔH = 564 - 503 = 61 kJ/mol

COCCC(C)N + methane, C -> ethane, CC + CC(N)CCO
Broken: C-O in COCCC(C)N 348, C-H in methane, C 438
Formed: C-C in ethane, CC 377, O-H in CC(N)CCO 448
ΔH = 786 - 825 = -39 kJ/mol